# Effects of one substituent (calculated, isolated molecules, 298.15 K, machine-learned potential, ±0.5 kcal/mol)

## Addition of methanol to the carbonyl group with CO

substituent: molecule; product; reaction enthalpy (kcal/mol)
cyano: N#CCC(=O)CCO; COC(O)(CC#N)CCO; -12.6
ethynyl: C#CCC(=O)CCO; C#CCC(O)(CCO)OC; -10.9
carboxy: O=C(O)CC(=O)CCO; COC(O)(CCO)CC(=O)O; -9.5
propynyl: CC#CCC(=O)CCO; CC#CCC(O)(CCO)OC; -8.1
methyl: CCC(=O)CCO; CCC(O)(CCO)OC; -6.7

## Bond dissociation enthalpy

substituent: molecule; product; bond dissociation enthalpy (kcal/mol)
methyl: CC(O)C(=O)OCCO; CC(O)[C]=O + [O]CCO; 100.8
mercapto: O=C(OCCO)C(O)S; O=[C]C(O)S + [O]CCO; 100.9
methoxy: COC(O)C(=O)OCCO; COC(O)[C]=O + [O]CCO; 102.1
acetoxy: CC(=O)OC(O)C(=O)OCCO; CC(=O)OC(O)[C]=O + [O]CCO; 102.3
benzyl: O=C(OCCO)C(O)Cc1ccccc1; O=[C]C(O)Cc1ccccc1 + [O]CCO; 102.8

silyl: O=C(CCCO)SC[SiH3]; O=[C]CCCO + [SiH3]C[S]; 74.9
dimethylphosphino: CP(C)CSC(=O)CCCO; CP(C)C[S] + O=[C]CCCO; 75.0
H: CSC(=O)CCCO; C[S] + O=[C]CCCO; 75.9
vinyl: C=CCSC(=O)CCCO; C=CC[S] + O=[C]CCCO; 76.4
2-furyl: O=C(CCCO)SCc1ccco1; O=[C]CCCO + [S]Cc1ccco1; 78.3